# Deprotonation enthalpies, calculated (gas phase, 298.15 K, ±0.5 kcal/mol)

## CC(=O)OCOC(=O)C(N)C(N)=O

ion formed,atom,deprotonation enthalpy (kcal/mol)
CC(=O)OCOC(=O)[C-](N)C(N)=O,C,340.1
CC(=O)OCOC(=O)C(N)C([NH-])=O,N,345.6
[CH2-]C(=O)OCOC(=O)C(N)C(N)=O,C,346.7
CC(=O)OCOC(=O)C([NH-])C(N)=O,N,369.4

## CC(=O)OCOC(=O)C(N)CO

ion formed,atom,deprotonation enthalpy (kcal/mol)
[CH2-]C(=O)OCOC(=O)C(N)CO,C,352.6
CC(=O)OCOC(=O)[C-](N)CO,C,357.6
CC(=O)OCOC(=O)C(N)C[O-],O,362.4
CC(=O)OCOC(=O)C([NH-])CO,N,374.8

## CC(=O)OCOC(=O)C(N)Cl

ion formed,atom,deprotonation enthalpy (kcal/mol)
[CH2-]C(=O)OCOC(=O)C(N)Cl,C,359.4
CC(=O)OCOC(=O)[C-](N)Cl,C,359.8